Conformers, computed (gas phase, atoms numbered as in the SMILES, hydrogens last, ±0.004 eV)

C=C(/C=C\N)C1CCC1

{"conformer": "1", "shape": "C1-C2-C3-C4 -33°; C3-C4-N5-H14 -20°; C1-C2-C6-C7 118°", "relative_energy_ev": 0.000}
{"conformer": "2", "shape": "C1-C2-C3-C4 34°; C3-C4-N5-H14 20°; C1-C2-C6-C7 14°", "relative_energy_ev": 0.003}
{"conformer": "3", "shape": "C1-C2-C3-C4 34°; C3-C4-N5-H14 152°; C1-C2-C6-C7 -133°", "relative_energy_ev": 0.016}
{"conformer": "4", "shape": "C1-C2-C3-C4 44°; C3-C4-N5-H14 -17°; C1-C2-C6-C7 -11°", "relative_energy_ev": 0.063}
{"conformer": "5", "shape": "C1-C2-C3-C4 -177°; C3-C4-N5-H14 -19°; C1-C2-C6-C7 104°", "relative_energy_ev": 0.101}

C=C(/C=C\N)CF

{"conformer": "1", "shape": "C1-C2-C3-C4 -174°; C3-C4-N5-H12 164°; C1-C2-C6-F7 113°", "relative_energy_ev": 0.000}
{"conformer": "2", "shape": "C1-C2-C3-C4 34°; C3-C4-N5-H12 19°; C1-C2-C6-F7 5°", "relative_energy_ev": 0.046}
{"conformer": "3", "shape": "C1-C2-C3-C4 31°; C3-C4-N5-H12 154°; C1-C2-C6-F7 124°", "relative_energy_ev": 0.072}
{"conformer": "4", "shape": "C1-C2-C3-C4 40°; C3-C4-N5-H12 -17°; C1-C2-C6-F7 123°", "relative_energy_ev": 0.138}

C=C(/C=C/N)S(C)(=O)=O

{"conformer": "1", "shape": "C1-C2-C3-C4 -168°; C3-C4-N5-H14 -155°; C1-C2-S6-C7 -109°", "relative_energy_ev": 0.000}
{"conformer": "2", "shape": "C1-C2-C3-C4 -38°; C3-C4-N5-H14 14°; C1-C2-S6-C7 111°", "relative_energy_ev": 0.040}
{"conformer": "3", "shape": "C1-C2-C3-C4 38°; C3-C4-N5-H14 159°; C1-C2-S6-C7 -111°", "relative_energy_ev": 0.047}
{"conformer": "4", "shape": "C1-C2-C3-C4 26°; C3-C4-N5-H14 -150°; C1-C2-S6-C7 103°", "relative_energy_ev": 0.107}
{"conformer": "5", "shape": "C1-C2-C3-C4 -180°; C3-C4-N5-H14 157°; C1-C2-S6-C7 0°", "relative_energy_ev": 0.128}

C=C(/C=C/N)[Si](C)(C)C

{"conformer": "1", "shape": "C1-C2-C3-C4 179°; C3-C4-N5-H14 18°; C1-C2-Si6-C7 1°", "relative_energy_ev": 0.000}
{"conformer": "2", "shape": "C1-C2-C3-C4 38°; C3-C4-N5-H14 -146°; C1-C2-Si6-C7 2°", "relative_energy_ev": 0.072}
{"conformer": "3", "shape": "C1-C2-C3-C4 -41°; C3-C4-N5-H14 -23°; C1-C2-Si6-C7 -124°", "relative_energy_ev": 0.087}

C=C(/C=C\N)[Si](C)(C)C

{"conformer": "1", "shape": "C1-C2-C3-C4 37°; C3-C4-N5-H14 19°; C1-C2-Si6-C7 120°", "relative_energy_ev": 0.000}
{"conformer": "2", "shape": "C1-C2-C3-C4 60°; C3-C4-N5-H14 -20°; C1-C2-Si6-C7 -116°", "relative_energy_ev": 0.051}
{"conformer": "3", "shape": "C1-C2-C3-C4 -56°; C3-C4-N5-H14 153°; C1-C2-Si6-C7 -4°", "relative_energy_ev": 0.052}

C=C(/C=C/N)c1ccc(OC)cc1

{"conformer": "1", "shape": "C1-C2-C3-C4 170°; C3-C4-N5-H18 152°; C1-C2-C6-C7 124°; C8-C9-O10-C11 -180°", "relative_energy_ev": 0.000}
{"conformer": "2", "shape": "C1-C2-C3-C4 38°; C3-C4-N5-H18 -15°; C1-C2-C6-C7 -149°; C8-C9-O10-C11 1°", "relative_energy_ev": 0.052}
{"conformer": "3", "shape": "C1-C2-C3-C4 39°; C3-C4-N5-H18 156°; C1-C2-C6-C7 32°; C8-C9-O10-C11 180°", "relative_energy_ev": 0.066}
{"conformer": "4", "shape": "C1-C2-C3-C4 39°; C3-C4-N5-H18 23°; C1-C2-C6-C7 -146°; C8-C9-O10-C11 -180°", "relative_energy_ev": 0.069}